Bond strengths of CCC1COC(N)C1 (calculated, gas phase, 298.15 K, ±0.5 kcal/mol):

bond: radicals formed | bond dissociation enthalpy (kcal/mol)
N-H: CCC1COC([NH])C1 + [H] | 102.1
C-H: [CH2]CC1COC(N)C1 + [H] | 101.6
C-H: CCC1[CH]C(N)OC1 + [H] | 99.3
C-H: C[CH]C1COC(N)C1 + [H] | 98.7
C-H: CC[C]1COC(N)C1 + [H] | 96.7
C-H: CCC1CO[C](N)C1 + [H] | 93.7
C-H: CCC1[CH]OC(N)C1 + [H] | 93.1
C-C: [CH3] + [CH2]C1COC(N)C1 | 89.2
C-N: CCC1C[CH]OC1 + [NH2] | 87.6
C-C: [CH2]C + NC1C[CH]CO1 | 86.8